Proton affinities (calculated, gas phase, 298.15 K, from a machine-learned potential, ±2 kJ/mol)

**O=C(c1ccc(Cl)cc1)C1CC1**

ion formed,atom,proton affinity (kJ/mol)
[OH+]=C(c1ccc(Cl)cc1)C1CC1,O,867

**O=C(c1ccc(F)cc1)C1CC1**

ion formed,atom,proton affinity (kJ/mol)
[OH+]=C(c1ccc(F)cc1)C1CC1,O,870